Isomers (computed, gas phase, 298.15 K, ±0.8 kJ/mol):

**C6H10N2O2**

isomer,enthalpy above the lowest of these (kJ/mol)
O=[N+]([O-])[C@@H]1N[C@H]2CCC[C@H]21,0
O=[N+]([O-])[C@@H]1N[C@@H]2CCC[C@H]12,7
O=[N+]([O-])[C@@H]1N[C@H]2CCC[C@@H]21,115
O=[N+]([O-])[C@@H]1N[C@@H]2CCC[C@@H]12,121

**C9H15NO2**

isomer,enthalpy above the lowest of these (kJ/mol)
C=C[C@@H]1CC[C@@H](C(C)=O)[C@@H](O)N1,0
C=C[C@@H]1CC[C@@H](C(C)=O)[C@H](O)N1,8
C=C[C@@H]1CC[C@H](C(C)=O)[C@H](O)N1,10
C=C[C@@H]1CC[C@H](C(C)=O)[C@@H](O)N1,17

**C6H8O2**

isomer,enthalpy above the lowest of these (kJ/mol)
O=C[C@@H]1CC[C@H]1C=O,0
O=C[C@@H]1CC[C@@H]1C=O,7